## Conformers, calculated (isolated molecules, atoms numbered as in the SMILES, hydrogens last, ±0.4 kJ/mol)

### O=C(O[C@]1(Br)N[C@@]1(O)C(F)F)[C@]12CCCCC[C@@H]1CCCN2

| conformer | shape | ΔE (kJ/mol) |
| --- | --- | --- |
| 1 | O1-C2-O3-C4 -9°; C2-O3-C4-Br5 -84°; N6-C7-O8-H24 -149°; N6-C7-C9-F10 -79°; O1-C2-C12-C13 104°; C2 on C12 axial; C13 on C12 equatorial; C17 on C18 equatorial; hydrogen bond O8-H···O1 2.28 Å | 0.0 |
| 2 | O1-C2-O3-C4 -2°; C2-O3-C4-Br5 -79°; N6-C7-O8-H24 84°; N6-C7-C9-F10 16°; O1-C2-C12-C13 112°; C2 on C12 axial; C13 on C12 equatorial; C17 on C18 equatorial | 6.5 |
| 3 | O1-C2-O3-C4 7°; C2-O3-C4-Br5 83°; N6-C7-O8-H24 103°; N6-C7-C9-F10 -92°; O1-C2-C12-C13 -84°; C2 on C12 axial; C13 on C12 equatorial; C17 on C18 equatorial | 12.5 |
| 4 | O1-C2-O3-C4 -2°; C2-O3-C4-Br5 -79°; N6-C7-O8-H24 76°; N6-C7-C9-F10 162°; O1-C2-C12-C13 111°; C2 on C12 axial; C13 on C12 equatorial; C17 on C18 equatorial | 16.5 |
| 5 | O1-C2-O3-C4 -6°; C2-O3-C4-Br5 -76°; N6-C7-O8-H24 99°; N6-C7-C9-F10 -98°; O1-C2-C12-C13 -74°; C2 on C12 axial; C13 on C12 equatorial; C17 on C18 equatorial | 16.9 |

### O=C(O[C@]1(C(F)(F)F)CCNC1)[C@H]1CCCNC1

| conformer | shape | ΔE (kJ/mol) |
| --- | --- | --- |
| 1 | O1-C2-O3-C4 2°; C2-O3-C4-C5 -176°; O3-C4-C5-F6 -56°; O1-C2-C13-C14 -123°; C2 on C13 equatorial; hydrogen bond N11-H···O1 2.27 Å | 0.0 |
| 2 | O1-C2-O3-C4 -1°; C2-O3-C4-C5 175°; O3-C4-C5-F6 176°; O1-C2-C13-C14 -22°; C2 on C13 equatorial | 10.0 |
| 3 | O1-C2-O3-C4 2°; C2-O3-C4-C5 -81°; O3-C4-C5-F6 -56°; O1-C2-C13-C14 -107°; C2 on C13 equatorial | 16.6 |
| 4 | O1-C2-O3-C4 3°; C2-O3-C4-C5 -77°; O3-C4-C5-F6 -49°; O1-C2-C13-C14 -115°; C2 on C13 axial | 17.3 |
| 5 | O1-C2-O3-C4 1°; C2-O3-C4-C5 -177°; O3-C4-C5-F6 62°; O1-C2-C13-C14 -101°; C2 on C13 equatorial | 21.6 |